## Enthalpies of isomers, computed (isolated molecules, 298.15 K)

### C12H10N6O4S (±4 kJ/mol)

isomer	relative enthalpy (kJ/mol)
CNc1c(S(=O)(=O)c2cccc3n[nH]nc23)ccnc1[N+](=O)[O-]	296.0
Cc1nccc(NS(=O)(=O)c2cnncn2)c1Oc1ccno1	219.8
O=S(=O)(Nc1nnc(COc2ccccn2)o1)c1cccnn1	131.5
COc1nnc(C(=O)n2cnc3ccccc32)c(S(N)(=O)=O)n1	0.0

### C14H27N2O2PSi (±1.3 kJ/mol)

isomer	relative enthalpy (kJ/mol)
CC(=O)[C@H](C)c1nc(C)[nH]c1O[C@@H](P(C)C)[Si](C)(C)C	4.9
CC(=O)[C@H](C)c1nc(C)[nH]c1O[C@H](P(C)C)[Si](C)(C)C	0.0

### C13H16O2 (±3 kJ/mol)

isomer	relative enthalpy (kJ/mol)
O=C(CC1CCC1)[C@H](O)c1ccccc1	41.9
C=CCCC(=O)[C@H](O)Cc1ccccc1	22.8
C=CC[C@H](O)C(=O)CCc1ccccc1	19.2
C=CCCC(=O)[C@H](O)c1ccc(C)cc1	15.0
C=C(C)CC(=O)[C@H](O)Cc1ccccc1	10.0
C=C(C)[C@H](O)C(=O)Cc1ccc(C)cc1	0.0

### C12H17N5O4S3 (±1.4 kJ/mol)

isomer	relative enthalpy (kJ/mol)
C#C[C@H]1CC[C@@H](S(N)(=O)=O)CS[C@H](C(=O)[C@H](NO)c2cn[nH]n2)S1	9.0
C#C[C@H]1CC[C@H](S(N)(=O)=O)CS[C@H](C(=O)[C@@H](NO)c2cn[nH]n2)S1	5.4
C#C[C@H]1CC[C@H](S(N)(=O)=O)CS[C@@H](C(=O)[C@H](NO)c2cn[nH]n2)S1	1.4
C#C[C@H]1CC[C@H](S(N)(=O)=O)CS[C@H](C(=O)[C@H](NO)c2cn[nH]n2)S1	0.0

### C16H29N (±1.1 kJ/mol)

isomer	relative enthalpy (kJ/mol)
C1CCN[C@H]2[C@H](CC1)CCC[C@H]1CCCC[C@@H]12	13.2
C1CCN[C@H]2[C@@H](CC1)CCC[C@H]1CCCC[C@H]12	11.6
C1CCN[C@H]2[C@@H](CC1)CCC[C@@H]1CCCC[C@H]12	8.7
C1CCN[C@H]2[C@H](CC1)CCC[C@@H]1CCCC[C@@H]12	0.0

### C9H13ClN2O2 (±3 kJ/mol)

isomer	relative enthalpy (kJ/mol)
C[C@]1(Cl)CC[C@@H]([N+](=O)[O-])CC[C@@H]1C#N	106.5
CCOCOc1nnccc1CCCl	12.3
CC[C@H](O)c1c(Cl)cc(N)cc1NO	0.0

### C5H8N2O2S (±0.8 kJ/mol)

isomer	relative enthalpy (kJ/mol)
CC(=O)N[C@H]1C(=O)N[C@@H]1S	0.2
CC(=O)N[C@H]1C(=O)N[C@H]1S	0.0

### C15H19N (±1.1 kJ/mol)

isomer	relative enthalpy (kJ/mol)
C=C[C@H](N/C=C/Cc1ccccc1)C1CC1	6.9
C=C[C@H](N/C=C\Cc1ccccc1)C1CC1	0.0